Reaction thermochemistry (calculated, gas phase, 298.15 K, from a machine-learned potential, ±0.6 kcal/mol)

| reaction | ΔH (kcal/mol) | Gibbs energy of reaction (kcal/mol) |
| --- | --- | --- |
| COC1CCCCC1Br + chlorine (ClCl) → COC1(Cl)CCCCC1Br + hydrogen chloride (Cl) | -33.5 | -32.0 |
| COC1CCCCC1Br → COC1=CCCCC1 + hydrogen bromide (Br) | 12.9 | 2.2 |
| CCC(C)C=O + methanol (CO) → CCC(C)C(O)OC | -11.3 | 1.2 |
| CCC(C)C=O + hydroxylamine (NO) → CCC(C)C=NO + water (O) | -13.2 | -12.1 |
| CS(=O)(=O)c1cncc(C(=O)O)c1 + methane (C) → Cc1cncc(S(C)(=O)=O)c1 + formic acid (O=CO) | 7.3 | 4.5 |
| CS(=O)(=O)c1cncc(C(=O)O)c1 → 3-methylsulfonylpyridine (CS(=O)(=O)c1cccnc1) + carbon dioxide (O=C=O) | -6.1 | -16.9 |
| C#CCOC(=O)C(N)Cl + chlorine (ClCl) → C#CCOC(=O)C(N)(Cl)Cl + hydrogen chloride (Cl) | -23.5 | -22.5 |
| C#CCOC(=O)C(N)Cl + hydrogen ([H][H]) → C=CCOC(=O)C(N)Cl | -43.5 | -34.5 |
| SC1(S)OCCC1Br + hydrogen chloride (Cl) → SC1(S)OCCC1Cl + hydrogen bromide (Br) | 1.7 | 1.6 |
| SC1(S)OCCC1Br + chlorine (ClCl) → SC1(S)OCC(Cl)C1Br + hydrogen chloride (Cl) | -27.3 | -26.4 |
| C1NCC2CCC2CO1 + chlorine (ClCl) → ClC12CCC1CNCOC2 + hydrogen chloride (Cl) | -31.8 | -31.2 |
| C1NCC2CCC2CO1 + hydrogen ([H][H]) → CC1CNCOCC1C | -32.6 | -25.1 |